## Computed reaction thermochemistry (isolated molecules, 298.15 K, machine-learned potential, ±0.02 eV)

| reaction | type | reaction enthalpy (eV) | Gibbs energy of reaction (eV) |
| --- | --- | --- | --- |
| C=CC(O)CC(=O)O + O → O=C(O)CC(O)CCO | reverse of the loss of water | -0.479 | 0.034 |
| CCC(O)CC(=O)O + CO → O=C(O)CC(O)CCO + C | reverse of the exchange of groups with methane | -0.276 | -0.163 |
| CC(O)CCO + O=C=O → O=C(O)CC(O)CCO | reverse of the loss of carbon dioxide | 0.237 | 0.720 |
| O=C(O)CC(O)(Cl)CCO + Cl → O=C(O)CC(O)CCO + ClCl | reverse of the chlorination of a saturated carbon | 1.509 | 1.465 |
| O=C(O)CC(O)CBr + O → O=CCC(O)CBr + OO | reverse of the oxidation of the C(=O)-H group with hydrogen peroxide | 3.845 | 3.774 |
| OCCC(O)CBr → O=CCC(O)CBr + [H][H] | reverse of the hydrogenation of the C=O bond | 0.776 | 0.394 |
| O=CCC(O)C(Cl)Br + Cl → O=CCC(O)CBr + ClCl | reverse of the chlorination of a saturated carbon | 1.109 | 1.077 |
| COC(O)CC(O)CBr → O=CCC(O)CBr + CO | reverse of the addition of methanol to the carbonyl group | 0.551 | -0.022 |